Bond lengths and angles of C=C[C@H](F)O/C=C/OC(F)(F)F, calculated (gas phase, atoms numbered as in the SMILES, hydrogens last):

bond	length (Å)
C1=C2	1.328
C2-C3	1.491
C3-F4	1.377
C3-O5	1.391
O5-C6	1.362
C6=C7	1.329
C7-O8	1.394
O8-C9	1.348
C9-F10	1.318
C9-F11	1.331
C9-F12	1.335

angle	value (degrees)
C1-C2-C3	123.4
C2-C3-F4	110.8
C2-C3-O5	108.1
F4-C3-O5	109.7
C3-O5-C6	116.9
O5-C6-C7	126.5
C6-C7-O8	116.9
C7-O8-C9	114.8
O8-C9-F10	107.8
O8-C9-F11	112.4
O8-C9-F12	112.2
F10-C9-F11	108.7
F10-C9-F12	108.6
F11-C9-F12	107.1